**Calculated geometry and vibrations of C=C[C@@H](CC(C)=O)S/C=C/CC(=O)O, C10H14O3S (gas phase, Å, at the energy minimum)**

Frequencies (harmonic, cm-1): 25, 35, 43, 66, 77, 87, 94, 101, 152, 174, 182, 235, 274, 298, 316, 332, 343, 394, 461, 489, 507, 540, 601, 630, 636, 659, 739, 799, 824, 839, 879, 910, 940, 947, 956, 984, 985, 1016, 1049, 1095, 1103, 1149, 1161, 1186, 1205, 1214, 1260, 1283, 1290, 1313, 1322, 1325, 1382, 1405, 1414, 1449, 1455, 1461, 1477, 1488, 1674, 1690, 1768, 1812, 3014, 3038, 3048, 3077, 3089, 3095, 3112, 3144, 3152, 3158, 3159, 3175, 3241, 3772
Zero-point energy: 588 kJ/mol
Entropy at 298.15 K (vibrations below 60 cm^-1 counted as 60): 546.2 J/(mol K)
Rotational constants (GHz): 1.106, 0.317, 0.272

28
C=C[C@@H](CC(C)=O)S/C=C/CC(=O)O C10H14O3S
H -1.6863 -0.0232 2.0673
C -1.4919 0.5469 0.0600
H 1.4957 -2.7135 -0.8534
C 1.6282 -1.8593 -0.1962
H 1.6437 0.5803 0.8481
C -2.6910 -1.5077 0.7670
H 2.3254 4.9945 -1.2208
C 1.1888 -0.6009 -0.8882
H -2.8105 -1.6753 -0.3044
H -1.6695 0.3052 -0.9815
O -2.7984 -3.8277 1.1711
C -1.9096 -0.2626 1.0350
H 1.9813 3.3550 0.5482
C 0.8051 1.9181 -0.6396
H 1.3520 3.9475 -2.3941
O -0.9728 -2.7657 1.9141
S -0.7046 2.0801 0.3856
C 1.6269 0.6982 -0.2369
H 0.5016 1.8219 -1.6816
H -2.3118 -4.5658 1.5592
H 2.6681 -1.7808 0.1207
H 1.0190 -1.9924 0.7003
H -3.6993 -1.4492 1.1833
C 1.7610 4.0918 -1.4029
H 2.6664 0.8432 -0.5529
C 1.5717 3.1888 -0.4429
C -2.0372 -2.7316 1.3532
O 0.5481 -0.6158 -1.9176